Computed reaction thermochemistry (isolated molecules, 298.15 K, from a machine-learned potential, ±0.03 eV):

| reaction | reaction enthalpy (eV) |
| --- | --- |
| N#CC1CC(F)C(=O)O1 + ClCl (chlorine) ⇌ N#CC1OC(=O)C(F)C1Cl + Cl (hydrogen chloride) | -1.063 |
| N#CC1CC(F)C(=O)O1 + C (methane) ⇌ C#N (hydrogen cyanide) + CC1CC(F)C(=O)O1 | -0.026 |
| N#CC1CC(F)C(=O)O1 + O (water) ⇌ NC(=O)C1CC(F)C(=O)O1 | -1.092 |
| N#CC1CC(F)C(=O)O1 + ClCl (chlorine) ⇌ N#CC1(Cl)CC(F)C(=O)O1 + Cl (hydrogen chloride) | -1.115 |